**Bond strengths (calculated, isolated molecules, 298.15 K, ±0.4 kcal/mol)**

CC(=O)OCOC(C)=O:

bond	radicals formed	bond dissociation enthalpy (kcal/mol)
C-C	methyl radical ([CH3]) + CC(=O)OCO[C]=O	94.7
C-O	acetyl radical (C[C]=O) + CC(=O)OC[O]	96.4
C-O	CC([O])=O + [CH2]OC(C)=O	89.6
C-H	[CH2]C(=O)OCOC(C)=O + hydrogen atom ([H])	98.5
C-H	CC(=O)O[CH]OC(C)=O + hydrogen atom ([H])	100.7

CN=CC=CCF:

bond	radicals formed	bond dissociation enthalpy (kcal/mol)
C-N	methyl radical ([CH3]) + [N]=CC=CCF	76.0
C-C	[CH]=NC + [CH]=CCF	104.8
C-C	[CH]=CC=NC + [CH2]F	102.7
C-F	[CH2]C=CC=NC + fluorine atom ([F])	92.9
C-H	[CH2]N=CC=CCF + hydrogen atom ([H])	83.6
C-H	CN=[C]C=CCF + hydrogen atom ([H])	97.8
C-H	CN=C[C]=CCF + hydrogen atom ([H])	107.1
C-H	CN=CC=[C]CF + hydrogen atom ([H])	110.7
C-H	CN=CC=C[CH]F + hydrogen atom ([H])	80.3

Sc1ccc(Br)o1:

bond	radicals formed	bond dissociation enthalpy (kcal/mol)
C-S	sulfanyl radical ([SH]) + Brc1cc[c]o1	95.3
C-Br	Sc1cc[c]o1 + bromine atom ([Br])	85.5
S-H	[S]c1ccc(Br)o1 + hydrogen atom ([H])	72.3
C-H	Sc1[c]cc(Br)o1 + hydrogen atom ([H])	120.3
C-H	Sc1c[c]c(Br)o1 + hydrogen atom ([H])	121.0